Enthalpies of homolysis of C=CCP, computed (gas phase, 298.15 K, ±0.4 kcal/mol)

| bond | radicals formed | enthalpy of homolysis (kcal/mol) |
| --- | --- | --- |
| C-C | [CH]=C + [CH2]P | 96.8 |
| C-P | [CH2]C=C + [PH2] | 56.7 |
| C-H | [CH]=CCP + [H] | 111.3 |
| C-H | C=[C]CP + [H] | 108.2 |
| C-H | C=C[CH]P + [H] | 84.9 |
| P-H | C=CC[PH] + [H] | 81.6 |